Reaction enthalpies from bond strengths (calculated, isolated molecules, 298.15 K, bond dissociation enthalpies in kcal/mol, ±0.5 kcal/mol)

CCOc1nnc(CN)s1 + hydrogen ([H][H]) -> CCOc1nnc(C)s1 + ammonia (N): ΔH -19.4 kcal/mol
  broken: C-N in CCOc1nnc(CN)s1 74.0, H-H in hydrogen ([H][H]) 104.1
  formed: C-H in CCOc1nnc(C)s1 90.3, N-H in ammonia (N) 107.2

CC(C)C(Br)CC(=O)O + hydrogen chloride (Cl) -> O=C(O)CC(Cl)Br + propane (CCC): ΔH 13.0 kcal/mol
  broken: C-C in CC(C)C(Br)CC(=O)O 87.9, Cl-H in hydrogen chloride (Cl) 103.0
  formed: C-Cl in O=C(O)CC(Cl)Br 79.5, C-H in propane (CCC) 98.4

CCC(=O)C(O)c1ccc(N)cc1 + hydrogen ([H][H]) -> ammonia (N) + CCC(=O)C(O)c1ccccc1: ΔH -11.6 kcal/mol
  broken: N-C in CCC(=O)C(O)c1ccc(N)cc1 104.5, H-H in hydrogen ([H][H]) 104.1
  formed: N-H in ammonia (N) 107.2, C-H in CCC(=O)C(O)c1ccccc1 113.0

NCc1csc(C=O)n1 + methane (C) -> CC(=O)c1nc(CN)cs1 + hydrogen ([H][H]): ΔH 4.5 kcal/mol
  broken: C-H in NCc1csc(C=O)n1 92.6, C-H in methane (C) 104.7
  formed: C-C in CC(=O)c1nc(CN)cs1 88.7, H-H in hydrogen ([H][H]) 104.1

CC(=O)NCSCC#N + ammonia (N) -> N#CN + CSCNC(C)=O: ΔH 9.2 kcal/mol
  broken: C-C in CC(=O)NCSCC#N 113.3, N-H in ammonia (N) 107.2
  formed: C-N in N#CN 116.9, C-H in CSCNC(C)=O 94.4

CC(=O)OC=CCF + hydrogen sulfide (S) -> CC(=O)S + OC=CCF: ΔH 6.8 kcal/mol
  broken: C-O in CC(=O)OC=CCF 74.8, S-H in hydrogen sulfide (S) 90.9
  formed: C-S in CC(=O)S 74.1, O-H in OC=CCF 84.8

NCc1cccc(NCCc2ccccc2)c1 + water (O) -> (2-hydroxyethyl)benzene (OCCc1ccccc1) + NCc1cccc(N)c1: ΔH 7.2 kcal/mol
  broken: C-N in NCc1cccc(NCCc2ccccc2)c1 74.9, O-H in water (O) 118.6
  formed: C-O in (2-hydroxyethyl)benzene (OCCc1ccccc1) 95.7, N-H in NCc1cccc(N)c1 90.6

CN(C)c1cccc(C#N)c1 + ammonia (N) -> N#Cc1cccc(N)c1 + dimethylamine (CNC): ΔH 4.2 kcal/mol
  broken: C-N in CN(C)c1cccc(C#N)c1 96.1, N-H in ammonia (N) 107.2
  formed: C-N in N#Cc1cccc(N)c1 105.3, N-H in dimethylamine (CNC) 93.8